Calculated isomers (gas phase, 298.15 K)

**C16H28OS (±1.2 kJ/mol)**

isomer: enthalpy above the lowest of these (kJ/mol)
C1CC[C@@H]2COC[C@@H]3SCCCC[C@@H]3C[C@@H]2CC1: 10.5
C1CC[C@@H]2COC[C@H]3SCCCC[C@@H]3C[C@@H]2CC1: 6.3
C1CC[C@@H]2COC[C@@H]3SCCCC[C@H]3C[C@H]2CC1: 2.0
C1CC[C@@H]2COC[C@@H]3SCCCC[C@@H]3C[C@H]2CC1: 0.0

**C8H10N2O (±0.9 kJ/mol)**

Cc1cccc(N/C=N/O)c1: 17.6
Cc1cccc(N/C=N\O)c1: 0.0

**C6H12O3S (±0.8 kJ/mol)**

CS[C@@H](O)[C@@H](O)C[C@H]1CO1: 4.9
CS[C@@H](O)[C@H](O)C[C@@H]1CO1: 3.2
CS[C@@H](O)[C@H](O)C[C@H]1CO1: 2.8
CS[C@@H](O)[C@@H](O)C[C@@H]1CO1: 0.0

**C9H10O2 (±0.9 kJ/mol)**

C(=C/[C@@H]1CO1)/Cc1ccco1: 6.7
C(=C\[C@@H]1CO1)/Cc1ccco1: 0.0

**C6H13N3O4S (±3 kJ/mol)**

NN[C@@H]1CO[C@](CCO)([N+](=O)[O-])SC1: 511.2
N[C@@]1(/C=N/O)CC[C@H](S(N)(=O)=O)OC1: 294.3
CC(=O)NCNC(=O)[C@@H](N)S(C)(=O)=O: 27.2
CC(=O)N[C@@H](N)C(=O)NCS(C)(=O)=O: 23.1
CC(=O)NCNS(=O)(=O)CNC(C)=O: 15.1
CS(=O)(=O)C[C@@H](N)C(=O)NCC(N)=O: 4.1
CC(=O)NCNC(=O)NCS(C)(=O)=O: 0.0

**C10H15NO (±0.9 kJ/mol)**

C#C[C@@H]1COCC[C@@H]2CCN[C@@H]21: 5.2
C#C[C@@H]1COCC[C@H]2CCN[C@H]21: 4.6
C#C[C@@H]1COCC[C@H]2CCN[C@@H]21: 2.9
C#C[C@@H]1COCC[C@@H]2CCN[C@H]21: 0.0

**C5H9NO4S (±2 kJ/mol)**

CS(=O)(=O)[C@@]1(C(N)=O)CCO1: 138.1
CC(=O)NCOC(=O)[C@@H](O)S: 4.5
CSCOC(=O)[C@@H](O)C(N)=O: 0.4
CS[C@@H](O)C(=O)OCC(N)=O: 0.0

**C7H7NO2 (±1.9 kJ/mol)**

C#Cc1cc(COC)on1: 146.3
C#CCc1cc(CO)no1: 96.1
C#Cc1cc(CCO)on1: 92.8
CC#Cc1cc(CO)no1: 78.4
C=CCc1cc(C=O)on1: 0.0